# Conformers (computed, gas phase, atoms numbered as in the SMILES, hydrogens last, ±0.004 eV)

## O[C@@H](c1cncnn1)[C@]12NCC[C@@]13C[C@@H](S)CC[C@@H]3CN2

conformer,shape,energy above the lowest (eV)
1,H22-O1-C2-C3 -5°; O1-C2-C3-C4 -171°; O1-C2-C9-N10 144°; C14-C15-S16-H34 -175°; hydrogen bond O1-H···N8 1.98 Å,0.000
2,H22-O1-C2-C3 2°; O1-C2-C3-C4 -178°; O1-C2-C9-N10 140°; C14-C15-S16-H34 -53°; hydrogen bond O1-H···N8 1.94 Å,0.033
3,H22-O1-C2-C3 -145°; O1-C2-C3-C4 42°; O1-C2-C9-N10 -98°; C14-C15-S16-H34 -51°; hydrogen bond O1-H···N21 1.79 Å,0.075
4,H22-O1-C2-C3 6°; O1-C2-C3-C4 176°; O1-C2-C9-N10 134°; C14-C15-S16-H34 72°; hydrogen bond O1-H···N8 1.92 Å,0.132
5,H22-O1-C2-C3 -140°; O1-C2-C3-C4 47°; O1-C2-C9-N10 -99°; C14-C15-S16-H34 73°; hydrogen bond O1-H···N21 1.81 Å,0.150

## O[C@@H](c1cncs1)[C@@H]1CCCCC[C@@H]2SCC[C@H]3NCCC[C@@]231

conformer,shape,energy above the lowest (eV)
1,H24-O1-C2-C3 -92°; O1-C2-C3-C4 165°; O1-C2-C8-C9 75°; hydrogen bond O1-H···N19 1.75 Å,0.000
2,H24-O1-C2-C3 -90°; O1-C2-C3-C4 -15°; O1-C2-C8-C9 75°; hydrogen bond O1-H···N19 1.75 Å,0.013
3,H24-O1-C2-C3 -169°; O1-C2-C3-C4 57°; O1-C2-C8-C9 -125°; C13 on C14 axial; N19 on C18 equatorial; C22 on C23 axial; C8 on C23 equatorial; C17 on C18 axial; C8 on C23 axial; C14 on C23 equatorial; hydrogen bond O1-H···N19 1.86 Å,0.219
4,H24-O1-C2-C3 40°; O1-C2-C3-C4 63°; O1-C2-C8-C9 167°; C13 on C14 axial; N19 on C18 equatorial; C22 on C23 axial; C8 on C23 equatorial; C17 on C18 axial; C8 on C23 axial; C14 on C23 equatorial,0.304
5,H24-O1-C2-C3 -69°; O1-C2-C3-C4 2°; O1-C2-C8-C9 76°,0.346